Calculated reaction energies (gas phase, 298.15 K, from a machine-learned potential, ±0.7 kcal/mol)

reaction: heat of reaction (kcal/mol)
C#CCCC(=S)c1ccc(Cl)cc1 + chlorine, ClCl → C#CCCC(=S)c1ccc(Cl)cc1Cl + hydrogen chloride, Cl: -26.0
CN(CCc1ccccc1)C(=O)CS(C)(=O)=O + nitric acid, O[N+](=O)[O-] → CN(CCc1ccc([N+](=O)[O-])cc1)C(=O)CS(C)(=O)=O + water, O: -29.7
COCCOC(=O)C=CCO + methane, C → CCOC(=O)C=CCO + dimethyl ether, COC: 4.5
CSCCCCN=[N+]=[N-] + methane, C → CCCCN=[N+]=[N-] + dimethyl sulfide, CSC: 3.6